Calculated bonds broken and formed (isolated molecules, 298.15 K, bond dissociation enthalpies in kJ/mol, ±2 kJ/mol):

CN(C)c1cc(CO)on1 + hydrogen chloride (Cl) → OCc1cc(Cl)no1 + dimethylamine (CNC): ΔH 60.4 kJ/mol
  broken: C-N in CN(C)c1cc(CO)on1 430.0, Cl-H in hydrogen chloride (Cl) 431.1
  formed: C-Cl in OCc1cc(Cl)no1 408.1, N-H in dimethylamine (CNC) 392.6